# Tautomers (computed, isolated molecules, 298.15 K, ±3 kJ/mol)

tautomer A: tautomer B, ΔH (A to B) (kJ/mol), ΔG (A to B) (kJ/mol), B at equilibrium (%)
- C=Cc1cccc(C(O)=CNC(=C)O)c1: C=Cc1cccc(C(=O)CNC(C)=O)c1, -141.8, -144.4, >99
- C=Cc1cccc(C(O)=CN=C(C)O)c1: C=Cc1cccc(C(=O)CNC(C)=O)c1, -70.5, -73.6, >99
- C=Cc1cccc(C(=O)CN=C(C)O)c1: C=Cc1cccc(C(=O)CNC(C)=O)c1, -57.5, -64.4, >99
- C=Cc1cccc(C(O)=CNC(C)=O)c1: C=Cc1cccc(C(=O)CNC(C)=O)c1, -32.3, -36.9, >99